Isomers (computed, isolated molecules, 298.15 K, from a machine-learned potential, ±0.01 eV)

C10H18N2O4:

isomer: enthalpy above the lowest of these (eV)
CNC(=O)[C@H]1CC[C@H](C(=O)OC)[C@]1(O)NC: 0.000
CNC(=O)[C@H]1CC[C@@H](C(=O)OC)[C@]1(O)NC: 0.058
CNC(=O)[C@H]1CC[C@H](C(=O)OC)[C@@]1(O)NC: 0.069
CNC(=O)[C@H]1CC[C@@H](C(=O)OC)[C@@]1(O)NC: 0.179

C5H9NO2:

O[C@H]1OCC[C@H]2N[C@H]21: 0.000
O[C@H]1OCC[C@@H]2N[C@H]12: 0.098